Heats of reaction, calculated (isolated molecules, 298.15 K, ±3 kJ/mol)

reaction                                                                          type                                                               ΔH (kJ/mol)  ΔG (kJ/mol)  log10 K
CC(=O)CC(O)(C#N)c1cccc(Cl)c1 = CC(=O)CC(=O)c1cccc(Cl)c1 + hydrogen cyanide (C#N)  reverse of the addition of hydrogen cyanide to the carbonyl group  43.3         -4.8         0.8